Computed bond strengths (gas phase, 298.15 K, machine-learned potential, ±1.8 kJ/mol)

**NCOCOCBr**

| bond | radicals formed | bond dissociation enthalpy (kJ/mol) |
| --- | --- | --- |
| C-N | [NH2] + [CH2]OCOCBr | 373 |
| C-O | [CH2]N + [O]COCBr | 348 |
| C-O | NC[O] + [CH2]OCBr | 375 |
| C-O | [CH2]OCN + [O]CBr | 369 |
| C-O | NCOC[O] + [CH2]Br | 360 |
| C-Br | [CH2]OCOCN + [Br] | 290 |
| N-H | [NH]COCOCBr + [H] | 430 |
| C-H | N[CH]OCOCBr + [H] | 406 |
| C-H | NCO[CH]OCBr + [H] | 408 |
| C-H | NCOCO[CH]Br + [H] | 410 |

**NCOCOCO**

| bond | radicals formed | bond dissociation enthalpy (kJ/mol) |
| --- | --- | --- |
| C-N | [NH2] + [CH2]OCOCO | 375 |
| C-O | [CH2]N + [O]COCO | 349 |
| C-O | NC[O] + [CH2]OCO | 373 |
| C-O | [CH2]OCN + [O]CO | 366 |
| C-O | NCOC[O] + [CH2]O | 372 |
| C-O | [CH2]OCOCN + [OH] | 412 |
| N-H | [NH]COCOCO + [H] | 430 |
| C-H | N[CH]OCOCO + [H] | 406 |
| C-H | NCO[CH]OCO + [H] | 410 |
| C-H | NCOCO[CH]O + [H] | 407 |
| O-H | NCOCOC[O] + [H] | 441 |

**NCOCOC[SiH3]**

| bond | radicals formed | bond dissociation enthalpy (kJ/mol) |
| --- | --- | --- |
| C-N | [NH2] + [CH2]OCOC[SiH3] | 371 |
| C-O | [CH2]N + [O]COC[SiH3] | 348 |
| C-O | NC[O] + [CH2]OC[SiH3] | 371 |
| C-O | [CH2]OCN + [O]C[SiH3] | 339 |
| C-O | NCOC[O] + [CH2][SiH3] | 327 |
| C-Si | [CH2]OCOCN + [SiH3] | 332 |
| N-H | [NH]COCOC[SiH3] + [H] | 429 |
| C-H | N[CH]OCOC[SiH3] + [H] | 402 |
| C-H | NCO[CH]OC[SiH3] + [H] | 407 |
| C-H | NCOCO[CH][SiH3] + [H] | 380 |
| Si-H | NCOCOC[SiH2] + [H] | 388 |

**BrCOCBr**

| bond | radicals formed | bond dissociation enthalpy (kJ/mol) |
| --- | --- | --- |
| C-Br | [Br] + [CH2]OCBr | 291 |
| C-O | [CH2]Br + [O]CBr | 360 |
| C-H | Br[CH]OCBr + [H] | 413 |

**BrCOCC1CC1**

| bond | radicals formed | bond dissociation enthalpy (kJ/mol) |
| --- | --- | --- |
| C-Br | [Br] + [CH2]OCC1CC1 | 292 |
| C-O | [CH2]Br + [O]CC1CC1 | 365 |
| C-O | [O]CBr + [CH2]C1CC1 | 353 |
| C-C | [CH2]OCBr + [CH]1CC1 | 411 |
| C-H | Br[CH]OCC1CC1 + [H] | 405 |
| C-H | BrCO[CH]C1CC1 + [H] | 400 |
| C-H | BrCOC[C]1CC1 + [H] | 451 |
| C-H | BrCOCC1[CH]C1 + [H] | 457 |

**C#CCCOCC**

| bond | radicals formed | bond dissociation enthalpy (kJ/mol) |
| --- | --- | --- |
| C-C | [C]#C + [CH2]COCC | 527 |
| C-C | C#C[CH2] + [CH2]OCC | 317 |
| C-O | C#CC[CH2] + CC[O] | 364 |
| C-O | C#CCC[O] + [CH2]C | 360 |
| C-C | C#CCCO[CH2] + [CH3] | 367 |
| C-H | [C]#CCCOCC + [H] | 558 |
| C-H | C#C[CH]COCC + [H] | 378 |
| C-H | C#CC[CH]OCC + [H] | 402 |
| C-H | C#CCCO[CH]C + [H] | 399 |
| C-H | C#CCCOC[CH2] + [H] | 429 |

**C#CCCOCC(=O)O**

| bond | radicals formed | bond dissociation enthalpy (kJ/mol) |
| --- | --- | --- |
| C-C | [C]#C + [CH2]COCC(=O)O | 528 |
| C-C | C#C[CH2] + [CH2]OCC(=O)O | 323 |
| C-O | C#CC[CH2] + [O]CC(=O)O | 368 |
| C-O | C#CCC[O] + [CH2]C(=O)O | 332 |
| C-C | C#CCCO[CH2] + O=[C]O | 365 |
| C-O | C#CCCOC[C]=O + [OH] | 454 |
| C-H | [C]#CCCOCC(=O)O + [H] | 558 |
| C-H | C#C[CH]COCC(=O)O + [H] | 377 |
| C-H | C#CC[CH]OCC(=O)O + [H] | 406 |
| C-H | C#CCCO[CH]C(=O)O + [H] | 369 |
| O-H | C#CCCOCC([O])=O + [H] | 463 |

**C#CCCOCC=O**

| bond | radicals formed | bond dissociation enthalpy (kJ/mol) |
| --- | --- | --- |
| C-C | [C]#C + [CH2]COCC=O | 526 |
| C-C | C#C[CH2] + [CH2]OCC=O | 318 |
| C-O | C#CC[CH2] + [O]CC=O | 363 |
| C-O | C#CCC[O] + [CH2]C=O | 320 |
| C-C | C#CCCO[CH2] + [CH]=O | 328 |
| C-H | [C]#CCCOCC=O + [H] | 558 |
| C-H | C#C[CH]COCC=O + [H] | 377 |
| C-H | C#CC[CH]OCC=O + [H] | 405 |
| C-H | C#CCCO[CH]C=O + [H] | 351 |
| C-H | C#CCCOC[C]=O + [H] | 372 |